**Geometry and vibrations, computed (gas phase, Å, at the energy minimum)**

COC(=O)N1CC[C@H](C(C)C)CC1=O, C10H17NO3

31
C10H17NO3
C 4.788 -0.306 -2.034
O 3.644 -0.222 -1.179
C 2.493 -0.112 -1.828
O 2.385 0.010 -3.024
N 1.391 -0.063 -0.967
C 0.147 0.395 -1.604
C -0.838 0.935 -0.592
C -1.133 -0.094 0.489
C -2.178 0.382 1.507
C -3.510 0.701 0.836
C -2.403 -0.647 2.610
C 0.191 -0.444 1.162
C 1.350 -0.771 0.244
O 2.197 -1.566 0.573
H 4.699 -1.161 -2.698
H 5.632 -0.428 -1.366
H 4.888 0.600 -2.625
H -0.300 -0.432 -2.162
H 0.421 1.156 -2.328
H -1.742 1.213 -1.131
H -0.437 1.841 -0.129
H -1.528 -0.997 0.005
H -1.791 1.300 1.965
H -3.890 -0.178 0.310
H -4.252 0.987 1.581
H -3.434 1.517 0.120
H -2.714 -1.602 2.181
H -3.192 -0.315 3.284
H -1.511 -0.820 3.208
H 0.519 0.414 1.760
H 0.107 -1.293 1.834

Vibrational wavenumbers, cm⁻¹: 35, 42, 61, 87, 107, 140, 153, 169, 200, 226, 245, 260, 276, 331, 364, 376, 410, 440, 459, 486, 511, 605, 637, 673, 795, 811, 827, 887, 910, 930, 950, 966, 976, 1006, 1032, 1069, 1114, 1128, 1155, 1175, 1186, 1192, 1202, 1209, 1233, 1260, 1275, 1312, 1320, 1331, 1351, 1356, 1366, 1385, 1408, 1411, 1424, 1433, 1470, 1482, 1491, 1494, 1498, 1506, 1509, 1512, 1525, 1528, 1777, 1780, 2986, 3005, 3020, 3029, 3030, 3033, 3039, 3068, 3101, 3104, 3107, 3123, 3126, 3135, 3139, 3151, 3184
Zero-point energy: 168.2 kcal/mol
Entropy at 298.15 K (vibrations below 60 cm^-1 counted as 60): 509.6 J/(mol K)
Rotational constants (GHz): 1.743, 0.342, 0.296

CC(=O)Cc1cnco1, C6H7NO2

16
C6H7NO2
C 1.511 0.597 -1.238
C 1.199 -0.864 -1.059
O 1.538 -1.704 -1.859
C 0.452 -1.271 0.209
C -0.575 -0.301 0.649
C -0.742 0.501 1.724
N -1.913 1.239 1.577
C -2.380 0.852 0.442
O -1.635 -0.081 -0.195
H 1.945 1.010 -0.327
H 2.188 0.724 -2.075
H 0.586 1.144 -1.427
H 0.026 -2.258 0.037
H 1.194 -1.361 1.005
H -0.113 0.599 2.590
H -3.280 1.172 -0.052

Vibrational wavenumbers, cm⁻¹: 40, 64, 98, 145, 281, 319, 392, 469, 529, 654, 660, 759, 799, 848, 850, 863, 934, 972, 1018, 1040, 1116, 1142, 1182, 1234, 1248, 1279, 1322, 1363, 1397, 1452, 1470, 1484, 1553, 1650, 1782, 3046, 3056, 3115, 3117, 3169, 3273, 3286
Zero-point energy: 77.9 kcal/mol
Entropy at 298.15 K (vibrations below 60 cm^-1 counted as 60): 384.1 J/(mol K)
Rotational constants (GHz): 4.117, 0.987, 0.985

COC[C@H](O)[C@H](O)CC#N, C6H11NO3

21
C6H11NO3
C -1.590 -0.126 2.783
O -0.715 -0.359 1.702
C -1.389 -0.328 0.459
C -0.366 -0.682 -0.598
O 0.255 -1.913 -0.285
C 0.684 0.411 -0.762
O -0.007 1.574 -1.175
C 1.723 -0.013 -1.802
C 2.692 1.062 -2.000
N 3.400 1.969 -2.113
H -0.999 -0.163 3.693
H -2.062 0.856 2.698
H -2.371 -0.890 2.826
H -2.192 -1.073 0.451
H -1.811 0.662 0.268
H -0.877 -0.806 -1.555
H 0.364 -1.919 0.672
H 1.180 0.574 0.199
H 0.621 2.300 -1.236
H 1.227 -0.219 -2.751
H 2.233 -0.916 -1.474

Vibrational wavenumbers, cm⁻¹: 56, 61, 75, 107, 139, 200, 218, 235, 307, 345, 367, 375, 405, 420, 465, 498, 582, 688, 865, 900, 949, 965, 1023, 1064, 1106, 1120, 1150, 1171, 1187, 1224, 1224, 1242, 1286, 1289, 1318, 1369, 1390, 1407, 1436, 1461, 1472, 1482, 1501, 1510, 1525, 2294, 3004, 3009, 3037, 3065, 3068, 3073, 3073, 3136, 3146, 3782, 3814
Zero-point energy: 109.6 kcal/mol
Entropy at 298.15 K (vibrations below 60 cm^-1 counted as 60): 443.6 J/(mol K)
Rotational constants (GHz): 2.589, 0.653, 0.600